Bonds broken and formed, computed (gas phase, 298.15 K, bond dissociation enthalpies in kJ/mol, machine-learned potential, ±2 kJ/mol):

CC(=O)NC=CC=C=O + hydrogen chloride (Cl) → O=C=CC=CNC(=O)CCl + hydrogen ([H][H]): ΔH 71.4 kJ/mol
  broken: C-H in CC(=O)NC=CC=C=O 410.0, Cl-H in hydrogen chloride (Cl) 431.1
  formed: C-Cl in O=C=CC=CNC(=O)CCl 334.3, H-H in hydrogen ([H][H]) 435.4